## Computed enthalpies of homolysis (gas phase, 298.15 K, ±3 kJ/mol)

### CC(=O)c1cc(Br)on1

bond	radicals formed	enthalpy of homolysis (kJ/mol)
C-C	methyl radical, [CH3] + O=[C]c1cc(Br)on1	374
C-C	acetyl radical, C[C]=O + Brc1c[c]no1	424
C-Br	CC(=O)c1c[c]on1 + bromine atom, [Br]	354
C-H	[CH2]C(=O)c1cc(Br)on1 + hydrogen atom, [H]	401
C-H	CC(=O)c1[c]c(Br)on1 + hydrogen atom, [H]	518

### Nc1nnccc1CNC1CCCCCC1

bond	radicals formed	enthalpy of homolysis (kJ/mol)
C-N	amino radical, [NH2] + [c]1nnccc1CNC1CCCCCC1	457
C-C	Nc1[c]ccnn1 + [CH2]NC1CCCCCC1	406
C-N	[CH2]c1ccnnc1N + [NH]C1CCCCCC1	307
C-N	[NH]Cc1ccnnc1N + [CH]1CCCCCC1	346
N-H	[NH]c1nnccc1CNC1CCCCCC1 + hydrogen atom, [H]	414
C-H	Nc1nn[c]cc1CNC1CCCCCC1 + hydrogen atom, [H]	457
C-H	Nc1nnc[c]c1CNC1CCCCCC1 + hydrogen atom, [H]	465
C-H	Nc1nnccc1[CH]NC1CCCCCC1 + hydrogen atom, [H]	339
N-H	Nc1nnccc1C[N]C1CCCCCC1 + hydrogen atom, [H]	402
C-H	Nc1nnccc1CN[C]1CCCCCC1 + hydrogen atom, [H]	380
C-H	Nc1nnccc1CNC1[CH]CCCCC1 + hydrogen atom, [H]	405
C-H	Nc1nnccc1CNC1C[CH]CCCC1 + hydrogen atom, [H]	402
C-H	Nc1nnccc1CNC1CC[CH]CCC1 + hydrogen atom, [H]	408

### CS(=O)(=O)c1ccc2ccc(Cl)cc2n1

bond	radicals formed	enthalpy of homolysis (kJ/mol)
C-S	methyl radical, [CH3] + O=[S](=O)c1ccc2ccc(Cl)cc2n1	306
C-S	C[S](=O)=O + Clc1ccc2cc[c]nc2c1	315
C-Cl	CS(=O)(=O)c1ccc2cc[c]cc2n1 + chlorine atom, [Cl]	404
C-H	[CH2]S(=O)(=O)c1ccc2ccc(Cl)cc2n1 + hydrogen atom, [H]	439
C-H	CS(=O)(=O)c1[c]cc2ccc(Cl)cc2n1 + hydrogen atom, [H]	485
C-H	CS(=O)(=O)c1c[c]c2ccc(Cl)cc2n1 + hydrogen atom, [H]	473
C-H	CS(=O)(=O)c1ccc2[c]cc(Cl)cc2n1 + hydrogen atom, [H]	475
C-H	CS(=O)(=O)c1ccc2c[c]c(Cl)cc2n1 + hydrogen atom, [H]	481
C-H	CS(=O)(=O)c1ccc2ccc(Cl)[c]c2n1 + hydrogen atom, [H]	489